**Calculated effects of one substituent (gas phase, 298.15 K, from a machine-learned potential, ±0.6 kcal/mol)**

Bond dissociation enthalpy:

substituent: molecule | product | bond dissociation enthalpy (kcal/mol)
4-fluorophenyl: 1-(4-fluorophenyl)naphthalene, Fc1ccc(-c2cccc3ccccc23)cc1 | Fc1ccc(-c2c[c]cc3ccccc23)cc1 + [H] | 112.3
trimethylsilyl: 1-trimethylsilylnaphthalene, C[Si](C)(C)c1cccc2ccccc12 | C[Si](C)(C)c1c[c]cc2ccccc12 + [H] | 112.3
dimethylphosphino: 1-dimethylphosphinonaphthalene, CP(C)c1cccc2ccccc12 | CP(C)c1c[c]cc2ccccc12 + [H] | 112.3
amino: 1-aminonaphthalene, Nc1cccc2ccccc12 | Nc1c[c]cc2ccccc12 + [H] | 112.5
aminomethyl: 1-aminomethylnaphthalene, NCc1cccc2ccccc12 | NCc1c[c]cc2ccccc12 + [H] | 112.6
vinyl: 1-vinylnaphthalene, C=Cc1cccc2ccccc12 | C=Cc1c[c]cc2ccccc12 + [H] | 112.7
allyl: 1-allylnaphthalene, C=CCc1cccc2ccccc12 | C=CCc1c[c]cc2ccccc12 + [H] | 112.7
acetamido: 1-acetamidonaphthalene, CC(=O)Nc1cccc2ccccc12 | CC(=O)Nc1c[c]cc2ccccc12 + [H] | 112.7
methylthio: 1-methylthionaphthalene, CSc1cccc2ccccc12 | CSc1c[c]cc2ccccc12 + [H] | 112.7
H: naphthalene, c1ccc2ccccc2c1 | [c]1ccc2ccccc2c1 + [H] | 112.8
methoxymethyl: 1-methoxymethylnaphthalene, COCc1cccc2ccccc12 | COCc1c[c]cc2ccccc12 + [H] | 112.8
oxiranyl: 1-oxiranylnaphthalene, c1ccc2c(C3CO3)cccc2c1 | [c]1cc(C2CO2)c2ccccc2c1 + [H] | 112.8
carboxymethyl: 1-carboxymethylnaphthalene, O=C(O)Cc1cccc2ccccc12 | O=C(O)Cc1c[c]cc2ccccc12 + [H] | 112.9
ethynyl: 1-ethynylnaphthalene, C#Cc1cccc2ccccc12 | C#Cc1c[c]cc2ccccc12 + [H] | 113.0
acetyl: 1-acetylnaphthalene, CC(=O)c1cccc2ccccc12 | CC(=O)c1c[c]cc2ccccc12 + [H] | 113.1
acetoxy: 1-acetoxynaphthalene, CC(=O)Oc1cccc2ccccc12 | CC(=O)Oc1c[c]cc2ccccc12 + [H] | 113.1
fluoro: 1-fluoronaphthalene, Fc1cccc2ccccc12 | Fc1c[c]cc2ccccc12 + [H] | 113.1
methoxycarbonyl: 1-methoxycarbonylnaphthalene, COC(=O)c1cccc2ccccc12 | COC(=O)c1c[c]cc2ccccc12 + [H] | 113.1
formyl: 1-formylnaphthalene, O=Cc1cccc2ccccc12 | O=Cc1c[c]cc2ccccc12 + [H] | 113.3
trifluoromethoxy: 1-trifluoromethoxynaphthalene, FC(F)(F)Oc1cccc2ccccc12 | FC(F)(F)Oc1c[c]cc2ccccc12 + [H] | 113.3

H: benzylbenzene, c1ccc(Cc2ccccc2)cc1 | [c]1ccccc1Cc1ccccc1 + [H] | 112.6
acetyl: CC(=O)c1cccc(Cc2ccccc2)c1 | CC(=O)c1cc[c]c(Cc2ccccc2)c1 + [H] | 112.7
carbamoyl: NC(=O)c1cccc(Cc2ccccc2)c1 | NC(=O)c1cc[c]c(Cc2ccccc2)c1 + [H] | 112.7
formyl: O=Cc1cccc(Cc2ccccc2)c1 | O=Cc1cc[c]c(Cc2ccccc2)c1 + [H] | 112.7
hydroxymethyl: OCc1cccc(Cc2ccccc2)c1 | OCc1cc[c]c(Cc2ccccc2)c1 + [H] | 112.8
methyl: Cc1cccc(Cc2ccccc2)c1 | Cc1cc[c]c(Cc2ccccc2)c1 + [H] | 112.8
aminomethyl: NCc1cccc(Cc2ccccc2)c1 | NCc1cc[c]c(Cc2ccccc2)c1 + [H] | 112.9
methylsulfonyl: CS(=O)(=O)c1cccc(Cc2ccccc2)c1 | CS(=O)(=O)c1cc[c]c(Cc2ccccc2)c1 + [H] | 112.9
isopropenyl: C=C(C)c1cccc(Cc2ccccc2)c1 | C=C(C)c1cc[c]c(Cc2ccccc2)c1 + [H] | 112.9
chloromethyl: ClCc1cccc(Cc2ccccc2)c1 | ClCc1cc[c]c(Cc2ccccc2)c1 + [H] | 112.9
carboxy: O=C(O)c1cccc(Cc2ccccc2)c1 | O=C(O)c1cc[c]c(Cc2ccccc2)c1 + [H] | 112.9
trifluoromethyl: FC(F)(F)c1cccc(Cc2ccccc2)c1 | FC(F)(F)c1cc[c]c(Cc2ccccc2)c1 + [H] | 113.1
nitro: O=[N+]([O-])c1cccc(Cc2ccccc2)c1 | O=[N+]([O-])c1cc[c]c(Cc2ccccc2)c1 + [H] | 113.4
fluoro: Fc1cccc(Cc2ccccc2)c1 | Fc1cc[c]c(Cc2ccccc2)c1 + [H] | 113.5
hydroxy: Oc1cccc(Cc2ccccc2)c1 | Oc1cc[c]c(Cc2ccccc2)c1 + [H] | 113.7

Proton affinity:

substituent: molecule, product, proton affinity (kcal/mol)
cyano: N#CCOC(=O)CC(=O)OO, N#CCOC(=[OH+])CC(=O)OO, 191.7
mercapto: O=C(CC(=O)OCS)OO, O=C(CC(=[OH+])OCS)OO, 199.3
carboxy: O=C(O)COC(=O)CC(=O)OO, O=C(O)COC(=[OH+])CC(=O)OO, 200.1
H: COC(=O)CC(=O)OO, COC(=[OH+])CC(=O)OO, 200.4
methoxycarbonyl: COC(=O)COC(=O)CC(=O)OO, COC(=O)COC(=[OH+])CC(=O)OO, 201.3
methylthio: CSCOC(=O)CC(=O)OO, CSCOC(=[OH+])CC(=O)OO, 202.2
methyl: CCOC(=O)CC(=O)OO, CCOC(=[OH+])CC(=O)OO, 202.7
isopropyl: CC(C)COC(=O)CC(=O)OO, CC(C)COC(=[OH+])CC(=O)OO, 203.6